Conformers, calculated (gas phase, atoms numbered as in the SMILES, hydrogens last, ±0.4 kJ/mol):

C=CCC(=O)[C@H]1[C@H](Cl)[C@@H](C(=O)O)[C@]2(NC(C)=O)CCS[C@H]12

{"conformer": "1", "shape": "C1-C2-C3-C4 -126°; C2-C3-C4-O5 -18°; C3-C4-C6-C7 167°; C7-C9-C10-O11 48°; C9-C10-O12-H30 -179°; hydrogen bond N14-H···O11 2.08 Å", "energy_above_the_lowest_kj_per_mol": 0.0}
{"conformer": "2", "shape": "C1-C2-C3-C4 -109°; C2-C3-C4-O5 -125°; C3-C4-C6-C7 151°; C7-C9-C10-O11 -151°; C9-C10-O12-H30 179°", "energy_above_the_lowest_kj_per_mol": 5.2}
{"conformer": "3", "shape": "C1-C2-C3-C4 -130°; C2-C3-C4-O5 -15°; C3-C4-C6-C7 26°; C7-C9-C10-O11 20°; C9-C10-O12-H30 -179°", "energy_above_the_lowest_kj_per_mol": 7.6}
{"conformer": "4", "shape": "C1-C2-C3-C4 -124°; C2-C3-C4-O5 -83°; C3-C4-C6-C7 -54°; C7-C9-C10-O11 -166°; C9-C10-O12-H30 -179°", "energy_above_the_lowest_kj_per_mol": 9.6}
{"conformer": "5", "shape": "C1-C2-C3-C4 -125°; C2-C3-C4-O5 -79°; C3-C4-C6-C7 -177°; C7-C9-C10-O11 19°; C9-C10-O12-H30 -179°", "energy_above_the_lowest_kj_per_mol": 11.4}

C=CCC(=O)[C@H]1[C@H](Cl)[C@@H](C(=O)O)[C@@]2(NC(C)=O)CCS[C@@H]12

{"conformer": "1", "shape": "C1-C2-C3-C4 126°; C2-C3-C4-O5 2°; C3-C4-C6-C7 -11°; C7-C9-C10-O11 13°; C9-C10-O12-H30 -4°; hydrogen bond O12-H···O17 1.68 Å", "energy_above_the_lowest_kj_per_mol": 0.0}
{"conformer": "2", "shape": "C1-C2-C3-C4 -123°; C2-C3-C4-O5 -58°; C3-C4-C6-C7 4°; C7-C9-C10-O11 13°; C9-C10-O12-H30 -4°; hydrogen bond O12-H···O17 1.68 Å", "energy_above_the_lowest_kj_per_mol": 4.8}
{"conformer": "3", "shape": "C1-C2-C3-C4 -130°; C2-C3-C4-O5 -16°; C3-C4-C6-C7 171°; C7-C9-C10-O11 23°; C9-C10-O12-H30 -179°", "energy_above_the_lowest_kj_per_mol": 9.1}
{"conformer": "4", "shape": "C1-C2-C3-C4 -126°; C2-C3-C4-O5 -19°; C3-C4-C6-C7 164°; C7-C9-C10-O11 -171°; C9-C10-O12-H30 179°", "energy_above_the_lowest_kj_per_mol": 9.5}
{"conformer": "5", "shape": "C1-C2-C3-C4 -110°; C2-C3-C4-O5 -129°; C3-C4-C6-C7 156°; C7-C9-C10-O11 150°; C9-C10-O12-H30 -3°", "energy_above_the_lowest_kj_per_mol": 13.9}

C=CCC(=O)[C@H]1CC[C@](OC)(C(N)=O)C[C@H]1[C@H](O)NC(C)=O

{"conformer": "1", "shape": "C1-C2-C3-C4 -109°; C2-C3-C4-O5 109°; C3-C4-C6-C7 126°; C8-C9-O10-C11 74°; C8-C9-C12-N13 108°; C4 on C6 axial; O10 on C9 equatorial; C12 on C9 axial; C17 on C16 equatorial; hydrogen bond O18-H···O22 2.04 Å", "energy_above_the_lowest_kj_per_mol": 0.0}
{"conformer": "2", "shape": "C1-C2-C3-C4 124°; C2-C3-C4-O5 -11°; C3-C4-C6-C7 130°; C8-C9-O10-C11 -52°; C8-C9-C12-N13 161°; C4 on C6 axial; O10 on C9 equatorial; C12 on C9 axial; C17 on C16 equatorial; hydrogen bond O18-H···O22 2.08 Å", "energy_above_the_lowest_kj_per_mol": 1.1}
{"conformer": "3", "shape": "C1-C2-C3-C4 102°; C2-C3-C4-O5 -98°; C3-C4-C6-C7 63°; C8-C9-O10-C11 177°; C8-C9-C12-N13 86°; C4 on C6 equatorial; O10 on C9 axial; C12 on C9 equatorial; C17 on C16 axial; hydrogen bond O18-H···O22 2.07 Å; hydrogen bond N19-H···O5 1.83 Å", "energy_above_the_lowest_kj_per_mol": 4.8}
{"conformer": "4", "shape": "C1-C2-C3-C4 -106°; C2-C3-C4-O5 -147°; C3-C4-C6-C7 148°; C8-C9-O10-C11 -50°; C8-C9-C12-N13 149°; C4 on C6 equatorial; O10 on C9 axial; C12 on C9 equatorial; C17 on C16 axial", "energy_above_the_lowest_kj_per_mol": 13.3}
{"conformer": "5", "shape": "C1-C2-C3-C4 -3°; C2-C3-C4-O5 -27°; C3-C4-C6-C7 132°; C8-C9-O10-C11 170°; C8-C9-C12-N13 83°; C4 on C6 axial; O10 on C9 equatorial; C12 on C9 axial; C17 on C16 equatorial", "energy_above_the_lowest_kj_per_mol": 18.7}

C=CCC(=O)[C@H]1CC[C@](OC)(C(N)=O)C[C@@H]1[C@H](O)NC(C)=O

{"conformer": "1", "shape": "C1-C2-C3-C4 -126°; C2-C3-C4-O5 5°; C3-C4-C6-C7 91°; C8-C9-O10-C11 169°; C8-C9-C12-N13 93°; C4 on C6 equatorial; O10 on C9 axial; C12 on C9 equatorial; C17 on C16 equatorial; hydrogen bond N19-H···O5 2.17 Å", "energy_above_the_lowest_kj_per_mol": 0.0}
{"conformer": "2", "shape": "C1-C2-C3-C4 -123°; C2-C3-C4-O5 -78°; C3-C4-C6-C7 -46°; C8-C9-O10-C11 170°; C8-C9-C12-N13 94°; C4 on C6 equatorial; O10 on C9 axial; C12 on C9 equatorial; C17 on C16 equatorial; hydrogen bond O18-H···O22 1.82 Å", "energy_above_the_lowest_kj_per_mol": 2.4}
{"conformer": "3", "shape": "C1-C2-C3-C4 -127°; C2-C3-C4-O5 -70°; C3-C4-C6-C7 -60°; C8-C9-O10-C11 -52°; C8-C9-C12-N13 152°; C4 on C6 equatorial; O10 on C9 axial; C12 on C9 equatorial; C17 on C16 equatorial", "energy_above_the_lowest_kj_per_mol": 6.5}
{"conformer": "4", "shape": "C1-C2-C3-C4 -124°; C2-C3-C4-O5 2°; C3-C4-C6-C7 98°; C8-C9-O10-C11 170°; C8-C9-C12-N13 92°; C4 on C6 equatorial; O10 on C9 axial; C12 on C9 equatorial; C17 on C16 equatorial", "energy_above_the_lowest_kj_per_mol": 8.4}
{"conformer": "5", "shape": "C1-C2-C3-C4 128°; C2-C3-C4-O5 41°; C3-C4-C6-C7 174°; C8-C9-O10-C11 -49°; C8-C9-C12-N13 149°; C4 on C6 axial; O10 on C9 equatorial; C12 on C9 axial; C17 on C16 axial; hydrogen bond O18-H···O14 1.74 Å", "energy_above_the_lowest_kj_per_mol": 14.6}